Distorted molecules, computed positions (Å) and forces (kcal/mol/Å, ±0.2). Atoms in the order of the SMILES, hydrogens last

**O=[N+]([O-])c1ccc([C@@H]2N[C@H]2[SiH3])cc1**

Energy above the relaxed shape: 30.2 kcal/mol

23
positions, forces
O -1.572 -3.169 -3.542 12.2 33.2 -34.0
N -1.159 -2.000 -3.690 -2.6 -1.5 78.3
O -0.937 -1.333 -4.671 -6.0 -20.0 -22.7
C -0.904 -1.298 -2.362 -25.5 -25.8 15.5
C -1.255 -1.919 -1.146 23.0 -3.5 -8.2
C -0.936 -1.215 0.017 -31.8 -42.0 13.4
C -0.446 0.068 -0.049 7.2 13.8 111.2
C -0.183 0.770 1.353 22.3 -24.6 -113.9
N 0.195 2.185 1.185 -55.5 28.2 70.4
C 1.198 1.219 1.557 69.9 -1.2 13.2
Si 1.866 1.132 3.356 31.9 33.6 -33.5
C -0.114 0.678 -1.206 -32.0 -48.3 -0.9
C -0.423 -0.019 -2.332 28.8 23.6 -93.6
H -1.603 -2.947 -1.084 -1.7 8.3 -5.5
H -1.174 -1.737 1.000 9.9 23.3 -29.7
H -0.690 0.324 2.156 -20.9 1.1 25.5
H -0.182 2.633 2.094 19.4 -7.1 -45.2
H 2.006 1.164 0.748 -30.9 -11.6 24.4
H 0.740 1.335 4.254 -6.9 -1.7 7.0
H 2.929 2.276 3.528 -23.8 -21.9 0.0
H 2.606 -0.120 3.509 -2.6 -6.7 5.4
H 0.237 1.625 -1.201 25.5 64.1 -4.4
H -0.173 0.447 -3.330 -9.8 -13.7 27.2

**COC[C@@H]1CCC=C[C@H]1C(F)(F)F**

Energy above the relaxed shape: 67.8 kcal/mol

26
positions, forces
C -3.116 0.892 -1.185 -104.8 -81.6 -41.8
O -2.324 0.305 -0.292 106.6 5.9 45.2
C -0.943 0.969 -0.331 -78.5 -27.5 -20.2
C -0.061 0.344 0.624 -47.0 -37.1 137.9
C 1.182 1.087 0.790 91.0 27.9 9.1
C 2.094 1.049 -0.591 -33.7 -23.5 69.5
C 2.027 -0.467 -0.958 68.3 110.4 -56.0
C 1.193 -1.351 -0.543 -11.3 -90.1 -20.4
C 0.129 -1.185 0.488 -28.4 47.6 -121.1
C 0.339 -1.971 1.622 22.8 -71.9 102.2
F 1.469 -1.584 2.269 6.1 -22.7 -14.8
F -0.567 -1.888 2.602 -17.4 3.2 -13.3
F 0.367 -3.368 1.324 12.9 60.6 6.2
H -2.815 0.715 -2.233 3.7 10.3 4.7
H -4.119 0.070 -1.076 48.2 69.8 -12.9
H -3.354 1.917 -0.991 -8.7 15.7 2.8
H -0.565 0.788 -1.306 4.1 3.3 -29.8
H -1.129 2.021 -0.165 6.7 6.6 4.3
H -0.620 0.386 1.687 21.0 8.3 -47.5
H 1.013 2.144 0.949 -11.2 6.1 4.7
H 1.766 0.769 1.778 -21.8 7.1 -56.8
H 3.096 1.458 -0.302 -16.8 -15.4 -14.6
H 1.600 1.742 -1.326 14.0 -21.8 10.0
H 2.686 -0.656 -1.820 -8.3 -12.4 11.4
H 1.313 -2.296 -1.166 -14.6 18.3 33.6
H -0.771 -1.581 -0.002 -2.9 2.9 7.3

**CC[C@@H](CC=O)C(F)(F)F**

Energy above the relaxed shape: 27.2 kcal/mol

19
positions, forces
C -0.505 -1.902 -0.803 74.6 -3.5 27.8
C 0.281 -0.600 -1.081 12.0 -16.8 -120.1
C -0.080 0.572 -0.296 37.4 33.8 53.6
C 0.267 0.383 1.231 -19.1 -77.0 -51.0
C -0.928 -0.207 1.961 72.7 4.4 79.2
O -2.059 -0.236 1.651 -50.5 -1.0 -33.1
C 0.668 1.812 -0.745 29.4 20.7 -18.8
F 2.078 1.726 -0.508 -57.1 -5.8 -26.5
F 0.314 2.878 -0.059 -7.8 9.5 15.9
F 0.402 2.182 -2.055 23.9 -25.9 32.4
H -0.161 -2.721 -1.462 -10.1 13.5 3.8
H -1.545 -1.793 -0.768 -32.3 5.8 -5.5
H -0.158 -2.196 0.219 -12.6 -3.7 -12.9
H 0.073 -0.264 -2.252 9.1 -22.2 61.8
H 1.413 -0.733 -1.105 -33.2 -4.0 9.4
H -1.115 0.821 -0.354 -19.9 3.2 -4.0
H 0.611 1.212 1.718 8.1 59.0 28.6
H 1.138 -0.312 1.369 -19.1 5.0 -7.9
H -0.641 -0.550 3.046 -5.6 5.0 -32.6

**COC(=O)CCCC#N**

Energy above the relaxed shape: 15.8 kcal/mol

18
positions, forces
C -0.958 -2.847 0.969 89.8 12.8 -9.9
O -0.140 -2.048 -0.048 -39.1 -23.7 41.0
C -0.500 -0.762 0.014 -19.4 -13.1 33.7
O -1.332 -0.355 0.818 23.2 2.9 -28.4
C 0.268 -0.052 -1.015 35.2 75.6 15.8
C 0.004 1.509 -1.043 -59.1 -48.7 52.4
C 0.450 2.189 0.252 -3.6 -7.5 9.4
C 1.909 2.080 0.400 -40.9 2.4 4.2
N 3.007 1.820 0.585 35.9 -3.4 1.5
H -0.590 -3.832 0.803 11.4 -15.9 3.3
H -0.721 -2.485 1.978 -9.1 -2.5 -12.8
H -1.941 -2.859 0.699 -61.2 14.1 -10.4
H -0.047 -0.423 -1.931 -8.5 -21.2 -42.1
H 1.357 -0.267 -0.891 -20.0 1.3 -2.2
H -1.142 1.597 -1.049 37.3 3.0 -7.1
H 0.431 2.005 -1.853 14.3 10.9 -35.6
H 0.138 3.233 0.212 3.4 -0.5 5.4
H -0.032 1.686 1.132 10.4 13.3 -18.2

**CC#CC[C@@H](CN)C(C)(C)C**

Energy above the relaxed shape: 36.6 kcal/mol

30
positions, forces
C 1.172 0.504 3.949 15.4 18.7 20.9
C 0.383 0.092 2.883 -92.9 -68.7 -155.5
C -0.235 -0.353 1.865 43.4 40.6 81.5
C -1.060 -0.829 0.720 -21.6 -57.1 38.4
C -0.954 -0.092 -0.572 64.5 -87.9 -44.0
C -1.035 1.297 -0.364 -8.2 88.2 55.0
N -2.303 1.624 0.328 -11.6 45.3 -29.5
C 0.379 -0.516 -1.374 -2.0 70.1 -3.6
C 0.330 0.191 -2.767 7.2 -73.1 -11.5
C 0.396 -1.971 -1.600 63.0 -63.4 22.3
C 1.711 -0.019 -0.681 -42.5 -133.2 17.9
H 1.791 1.315 3.637 18.8 11.3 -3.6
H 0.519 0.920 4.672 -8.6 4.6 29.2
H 1.754 -0.306 4.323 10.8 -8.8 12.7
H -2.149 -0.750 0.977 21.2 -4.3 6.2
H -0.866 -1.976 0.620 -8.1 47.3 -0.5
H -1.735 -0.475 -1.236 -6.1 6.4 5.1
H -1.090 1.856 -1.245 1.4 14.2 -37.6
H -0.154 1.731 0.197 -15.1 -17.0 -9.4
H -2.488 2.654 0.213 5.3 -35.9 5.8
H -2.260 1.463 1.303 5.6 -4.7 23.7
H 1.202 -0.237 -3.363 -24.0 16.6 12.7
H -0.604 -0.136 -3.282 13.4 12.5 3.4
H 0.423 1.233 -2.713 -0.2 32.6 0.7
H 1.251 -2.266 -2.295 -26.5 11.4 12.1
H -0.515 -2.399 -1.980 -11.0 0.1 -5.5
H 0.694 -2.588 -0.656 -16.8 26.4 -30.2
H 1.769 0.974 -0.527 5.8 74.7 7.8
H 1.667 -0.587 0.310 13.9 25.1 -23.5
H 2.529 -0.451 -1.252 5.4 8.1 -1.0

**C1=C(c2ccco2)C[C@@H]1Cc1ccccc1**

Energy above the relaxed shape: 14.2 kcal/mol

30
positions, forces
C 0.260 -0.767 -0.166 -26.2 -65.8 59.4
C -0.150 -1.802 0.813 67.5 165.5 -93.9
C -0.682 -3.022 0.643 -29.8 -71.0 12.3
C -1.025 -3.928 1.603 -6.1 -14.0 0.0
C -1.542 -5.068 0.915 -0.2 -1.1 4.3
C -1.474 -4.770 -0.405 1.0 1.6 0.9
O -0.953 -3.530 -0.594 1.7 4.6 -2.9
C 0.302 -0.895 1.931 -1.8 -6.9 15.4
C 0.742 0.196 0.899 -7.3 -17.0 0.4
C 0.016 1.533 0.992 -0.6 0.4 0.4
C 0.299 2.392 -0.210 0.2 -0.2 -0.2
C 1.479 3.135 -0.290 -0.1 -0.5 0.4
C 1.778 3.876 -1.426 0.6 0.7 0.0
C 0.898 3.888 -2.503 -0.2 0.0 -0.7
C -0.282 3.156 -2.434 0.1 0.3 0.1
C -0.576 2.413 -1.295 0.2 -0.3 0.3
H 0.236 -0.714 -1.244 -0.5 -0.9 -1.0
H -0.918 -3.789 2.665 0.0 0.2 -0.3
H -1.911 -5.984 1.342 -0.1 0.1 -0.4
H -1.738 -5.308 -1.296 -0.2 0.0 -0.7
H 1.108 -1.320 2.530 0.8 2.8 2.9
H -0.513 -0.585 2.585 1.5 2.5 2.9
H 1.822 0.362 0.887 -0.3 -0.5 0.3
H 0.327 2.048 1.904 0.0 0.1 -0.2
H -1.058 1.346 1.067 0.3 0.0 0.0
H 2.167 3.130 0.547 -0.2 0.1 -0.1
H 2.696 4.447 -1.471 -0.3 -0.2 0.1
H 1.128 4.465 -3.388 0.0 -0.1 0.4
H -0.974 3.164 -3.264 0.0 -0.1 -0.1
H -1.494 1.842 -1.245 -0.1 -0.1 0.0